# Enthalpies of isomers (calculated, isolated molecules, 298.15 K)

## C12H14O (±1 kJ/mol)

isomer	enthalpy above the lowest of these (kJ/mol)
C=C/C=C/Cc1ccc(OC)cc1	0.0
C=C/C=C\Cc1ccc(OC)cc1	5.6

## C11H21NO2 (±3 kJ/mol)

isomer	enthalpy above the lowest of these (kJ/mol)
C[C@H]1CCC[C@H](C(N)=O)[C@H](CO)CC1	0.0
OC[C@H]([C@@H]1CCCN1)[C@@H]1CCCCO1	87.9
CCO[C@H]1CCOC[C@H]2NC[C@H](C)[C@H]21	137.5
CO[C@@H]1CC[C@](/C=N/O)(C(C)C)CC1	214.2

## C8H9N3O3 (±1 kJ/mol)

isomer	enthalpy above the lowest of these (kJ/mol)
COc1ccnc(/C=N\O)c1C(N)=O	0.0
COc1ccnc(/C=N/O)c1C(N)=O	2.2

## C8H7NO (±0.8 kJ/mol)

isomer	enthalpy above the lowest of these (kJ/mol)
C#CC(=C)CO/C=C/C#N	0.0
C#CC(=C)CO/C=C\C#N	3.5

## C7H12O3 (±0.8 kJ/mol)

isomer	enthalpy above the lowest of these (kJ/mol)
CC(=O)[C@H]1C[C@@H](CO)CO1	0.0
CC(=O)[C@H]1C[C@H](CO)CO1	0.1

## C12H11NO (±1 kJ/mol)

isomer	enthalpy above the lowest of these (kJ/mol)
C=C(CO/C=C/C#N)c1ccccc1	0.0
C=C(CO/C=C\C#N)c1ccccc1	3.3